**Electron affinities of radicals, calculated (gas phase, 298.15 K, machine-learned potential, ±1.9 kJ/mol)**

radical	anion	electron affinity (kJ/mol)
[O]CCC1C=CC1	[O-]CCC1C=CC1	184.4
[O]CCC1C=C(Br)C1	[O-]CCC1C=C(Br)C1	208.0
[S]C1=CC(C2CO2)C1	[S-]C1=CC(C2CO2)C1	236.8
[S]C1=CC(Br)C1	[S-]C1=CC(Br)C1	273.1